# Computed proton affinities (gas phase, 298.15 K, ±0.02 eV)

## CCN(C)C(=O)CCl

ion formed,atom,proton affinity (eV)
CCN(C)C(=[OH+])CCl,O,9.385

## C=CC(C)(CO)c1nncnc1NO

ion formed,atom,proton affinity (eV)
C=CC(C)(CO)c1n[nH+]cnc1NO,N,9.983
C=CC(C)(CO)c1[nH+]ncnc1NO,N,9.712
C=CC(C)(CO)c1nnc[nH+]c1NO,N,9.434
C=CC(C)(CO)c1nncnc1[NH2+]O,N,9.010

## CP(C)CC(=O)CC(O)C=O

ion formed,atom,proton affinity (eV)
C[PH+](C)CC(=O)CC(O)C=O,P,9.945
CP(C)CC(=[OH+])CC(O)C=O,O,9.040

## CC(C)N1CCN(F)CC1

ion formed,atom,proton affinity (eV)
CC(C)[NH+]1CCN(F)CC1,N,9.852
CC(C)N1CC[NH+](F)CC1,N,9.199

## CC(=O)NC1CCCC(N(C)C)C1

ion formed,atom,proton affinity (eV)
CC(=O)NC1CCCC([NH+](C)C)C1,N,10.241
CC(=[OH+])NC1CCCC(N(C)C)C1,O,9.683

## O=[N+]([O-])c1nccnn1

ion formed,atom,proton affinity (eV)
O=[N+]([O-])c1nccn[nH+]1,N,8.449
O=[N+]([O-])c1ncc[nH+]n1,N,8.259
O=[N+]([O-])c1nncc[nH+]1,N,8.045

## CCSc1nc(Cl)co1

ion formed,atom,proton affinity (eV)
CCSc1[nH+]c(Cl)co1,N,9.225
CC[SH+]c1nc(Cl)co1,S,8.030

## Cc1cc(C=O)on1

ion formed,atom,proton affinity (eV)
Cc1cc(C=O)o[nH+]1,N,8.728

## FC(F)(F)OC1CCO1

ion formed,atom,proton affinity (eV)
FC(F)(F)OC1CC[OH+]1,O,8.120

## N#CC=CC[SiH3]

ion formed,atom,proton affinity (eV)
[NH+]#CC=CC[SiH3],N,8.456

## CC(=O)CCCCCCO

ion formed,atom,proton affinity (eV)
CC(=[OH+])CCCCCCO,O,9.401